## Calculated bond strengths of C=CCC(=O)C=CCC(C)(C)C (gas phase, 298.15 K, ±0.5 kcal/mol)

| bond | radicals formed | bond dissociation enthalpy (kcal/mol) |
| --- | --- | --- |
| C-C | [CH2]C=C + CC(C)(C)CC=C[C]=O | 68.3 |
| C-C | [CH2]C=CC(=O)CC=C + C[C](C)C | 70.0 |
| C-H | C=CCC(=O)C=C[CH]C(C)(C)C + [H] | 82.2 |
| C-H | C=C[CH]C(=O)C=CCC(C)(C)C + [H] | 82.2 |
| C-C | C=CCC(=O)C=CC[C](C)C + [CH3] | 87.6 |
| C-C | [CH]=C + [CH2]C(=O)C=CCC(C)(C)C | 94.2 |
| C-C | C=CC[C]=O + [CH]=CCC(C)(C)C | 97.1 |
| C-C | [CH]=CC(=O)CC=C + [CH2]C(C)(C)C | 102.2 |
| C-H | [CH2]C(C)(C)CC=CC(=O)CC=C + [H] | 102.3 |
| C-H | C=CCC(=O)C=[C]CC(C)(C)C + [H] | 106.6 |
| C-H | C=[C]CC(=O)C=CCC(C)(C)C + [H] | 108.1 |
| C-H | C=CCC(=O)[C]=CCC(C)(C)C + [H] | 108.9 |
| C-H | [CH]=CCC(=O)C=CCC(C)(C)C + [H] | 111.3 |